# Bonds broken and formed, calculated (gas phase, 298.15 K, bond dissociation enthalpies in kcal/mol, machine-learned potential, ±0.5 kcal/mol)

C=CC(N=C=O)C(=O)O + ammonia, N -> C=CC(N=C=O)C(N)=O + water, O; broken C-O in C=CC(N=C=O)C(=O)O 109.3, N-H in ammonia, N 107.2; formed C-N in C=CC(N=C=O)C(N)=O 100.5, O-H in water, O 118.6; ΔH 216.5 - 219.1 = -2.6 kcal/mol